## Isomers of C2H4N4O2, computed (gas phase, 298.15 K, from a machine-learned potential, ±1.5 kJ/mol)

| isomer | enthalpy above the lowest of these (kJ/mol) |
| --- | --- |
| OCOc1nnn[nH]1 | 17.0 |
| OCn1nnc(O)n1 | 0.0 |
| NNc1noc(O)n1 | 39.0 |
| ONCc1nnon1 | 271.7 |
| NNc1onnc1O | 156.4 |
| [N-]=[N+]=NCC[N+](=O)[O-] | 295.0 |